Conformers of CO[C@@]1(S(N)(=O)=O)CCC[C@@H]1CS(N)(=O)=O, computed (isolated molecules, atoms numbered as in the SMILES, hydrogens last, from a machine-learned potential, ±0.1 kcal/mol):

| conformer | shape | ΔE (kcal/mol) |
| --- | --- | --- |
| 1 | C1-O2-C3-S4 -75°; O2-C3-S4-N5 -27°; C3-S4-N5-H20 -51°; C10-C11-C12-S13 172°; C11-C12-S13-N14 -35°; hydrogen bond N5-H···O15 1.87 Å; hydrogen bond N14-H···O2 2.24 Å | 0.00 |
| 2 | C1-O2-C3-S4 -89°; O2-C3-S4-N5 -61°; C3-S4-N5-H20 -69°; C10-C11-C12-S13 120°; C11-C12-S13-N14 -60°; hydrogen bond N5-H···O15 2.02 Å | 0.16 |
| 3 | C1-O2-C3-S4 82°; O2-C3-S4-N5 59°; C3-S4-N5-H20 68°; C10-C11-C12-S13 80°; C11-C12-S13-N14 178° | 0.21 |
| 4 | C1-O2-C3-S4 65°; O2-C3-S4-N5 -79°; C3-S4-N5-H20 -88°; C10-C11-C12-S13 118°; C11-C12-S13-N14 -177°; hydrogen bond N5-H···O16 2.00 Å | 3.16 |